# Bond strengths (computed, gas phase, 298.15 K, machine-learned potential, ±0.6 kcal/mol)

## CCc1ccc2ccc(C3CC3)cc2n1

bond	radicals formed	bond dissociation enthalpy (kcal/mol)
C-C	[CH3] + [CH2]c1ccc2ccc(C3CC3)cc2n1	78.5
C-C	[CH2]C + [c]1ccc2ccc(C3CC3)cc2n1	97.8
C-C	CCc1ccc2cc[c]cc2n1 + [CH]1CC1	113.0
C-H	[CH2]Cc1ccc2ccc(C3CC3)cc2n1 + [H]	101.9
C-H	C[CH]c1ccc2ccc(C3CC3)cc2n1 + [H]	86.8
C-H	CCc1[c]cc2ccc(C3CC3)cc2n1 + [H]	112.7
C-H	CCc1c[c]c2ccc(C3CC3)cc2n1 + [H]	112.1
C-H	CCc1ccc2[c]cc(C3CC3)cc2n1 + [H]	112.6
C-H	CCc1ccc2c[c]c(C3CC3)cc2n1 + [H]	112.3
C-H	CCc1ccc2ccc([C]3CC3)cc2n1 + [H]	97.0
C-H	CCc1ccc2ccc(C3[CH]C3)cc2n1 + [H]	109.0
C-H	CCc1ccc2ccc(C3CC3)[c]c2n1 + [H]	114.6

## CCc1ccc2ccc(C3CC3)nc2c1

bond	radicals formed	bond dissociation enthalpy (kcal/mol)
C-C	[CH3] + [CH2]c1ccc2ccc(C3CC3)nc2c1	76.9
C-C	[CH2]C + [c]1ccc2ccc(C3CC3)nc2c1	102.5
C-C	CCc1ccc2cc[c]nc2c1 + [CH]1CC1	109.9
C-H	[CH2]Cc1ccc2ccc(C3CC3)nc2c1 + [H]	102.1
C-H	C[CH]c1ccc2ccc(C3CC3)nc2c1 + [H]	86.5
C-H	CCc1[c]cc2ccc(C3CC3)nc2c1 + [H]	112.8
C-H	CCc1c[c]c2ccc(C3CC3)nc2c1 + [H]	112.6
C-H	CCc1ccc2[c]cc(C3CC3)nc2c1 + [H]	112.2
C-H	CCc1ccc2c[c]c(C3CC3)nc2c1 + [H]	113.0
C-H	CCc1ccc2ccc([C]3CC3)nc2c1 + [H]	100.8
C-H	CCc1ccc2ccc(C3[CH]C3)nc2c1 + [H]	109.9
C-H	CCc1[c]c2nc(C3CC3)ccc2cc1 + [H]	114.7